Reaction enthalpies from bond strengths (computed, isolated molecules, 298.15 K, bond dissociation enthalpies in kJ/mol, ±2 kJ/mol)

CCCC=Cc1cccc(C(C)=O)c1 + hydrogen chloride, Cl -> CCCC=Cc1cccc(C(=O)CCl)c1 + hydrogen, [H][H]; broken C-H in CCCC=Cc1cccc(C(C)=O)c1 404.2, Cl-H in hydrogen chloride, Cl 431.1; formed C-Cl in CCCC=Cc1cccc(C(=O)CCl)c1 316.7, H-H in hydrogen, [H][H] 435.4; ΔH 835.3 - 752.1 = 83.2 kJ/mol

O=[N+]([O-])c1ccc(C(=S)CCCl)cc1 + methane, C -> Cc1ccc([N+](=O)[O-])cc1 + S=CCCCl; broken C-C in O=[N+]([O-])c1ccc(C(=S)CCCl)cc1 408.2, C-H in methane, C 438.0; formed C-C in Cc1ccc([N+](=O)[O-])cc1 436.9, C-H in S=CCCCl 378.1; ΔH 846.2 - 815.0 = 31.2 kJ/mol

CC(C)(C=O)CN + chloromethane, CCl -> methane, C + CC(C)(C=O)C(N)Cl; broken H-C in CC(C)(C=O)CN 387.9, C-Cl in chloromethane, CCl 349.7; formed H-C in methane, C 438.0, C-Cl in CC(C)(C=O)C(N)Cl 340.7; ΔH 737.6 - 778.7 = -41.1 kJ/mol

N#CCNC(=O)c1cccc(CO)c1 + chlorine, ClCl -> OCCl + N#CCNC(=O)c1cccc(Cl)c1; broken C-C in N#CCNC(=O)c1cccc(CO)c1 417.4, Cl-Cl in chlorine, ClCl 242.0; formed C-Cl in OCCl 348.1, C-Cl in N#CCNC(=O)c1cccc(Cl)c1 404.2; ΔH 659.4 - 752.3 = -92.9 kJ/mol

Nc1ccc(C2C(=O)NC2Cl)cc1 + hydrogen, [H][H] -> O=C1NC(Cl)C1c1ccccc1 + ammonia, N; broken C-N in Nc1ccc(C2C(=O)NC2Cl)cc1 438.9, H-H in hydrogen, [H][H] 435.4; formed C-H in O=C1NC(Cl)C1c1ccccc1 473.2, N-H in ammonia, N 448.6; ΔH 874.3 - 921.8 = -47.5 kJ/mol

Clc1cscc1Cl + ammonia, N -> Nc1cscc1Cl + hydrogen chloride, Cl; broken C-Cl in Clc1cscc1Cl 411.2, N-H in ammonia, N 448.6; formed C-N in Nc1cscc1Cl 448.5, Cl-H in hydrogen chloride, Cl 431.1; ΔH 859.8 - 879.6 = -19.8 kJ/mol